A relaxed molecule, computed positions (Å). Atoms in no particular order

13
C3H7NSSi
C 0.102 -0.727 0.456
C 0.707 0.647 0.154
H 0.671 -1.494 -0.072
H -2.475 0.143 0.778
C 0.682 0.947 -1.278
H -1.934 -0.681 -1.418
S 2.423 0.669 0.780
N 0.652 1.189 -2.408
H 2.722 1.907 0.369
H 0.143 1.426 0.669
H -2.187 -2.224 0.421
Si -1.724 -0.882 0.026
H 0.219 -0.920 1.524

Bonds of each atom but hydrogen, with their lengths:
C1: C2 1.531, H3 1.091, Si12 1.882, H13 1.092
C2: C1 1.531, C5 1.463, S7 1.827, H10 1.091
C5: C2 1.463, N8 1.156
S7: C2 1.827, H9 1.338
N8: C5 1.156
Si12: C1 1.882, H4 1.477, H6 1.473, H11 1.474

Triple bond: C5#N8

C2 [C@H]: H10, S7, C1 anticlockwise seen from C5

SMILES: N#C[C@H](S)C[SiH3]

Atoms in the order of the SMILES: N8, C5, C2, S7, C1, Si12